# Bond dissociation enthalpy by substituent (computed, gas phase, 298.15 K, ±2 kJ/mol)

substituent: molecule | product | bond dissociation enthalpy (kJ/mol)
cyclopropyl: (4-methoxyphenyl)cyclopropane, COc1ccc(C2CC2)cc1 | COc1c[c]c(C2CC2)cc1 + [H] | 468
methyl: COc1ccc(C)cc1 | COc1c[c]c(C)cc1 + [H] | 470
methoxy: COc1ccc(OC)cc1 | COc1[c]cc(OC)cc1 + [H] | 471
2-thienyl: 2-(4-methoxyphenyl)thiophene, COc1ccc(-c2cccs2)cc1 | COc1c[c]c(-c2cccs2)cc1 + [H] | 471
2-furyl: 2-(4-methoxyphenyl)furan, COc1ccc(-c2ccco2)cc1 | COc1c[c]c(-c2ccco2)cc1 + [H] | 471
methoxycarbonyl: COC(=O)c1ccc(OC)cc1 | COC(=O)c1[c]cc(OC)cc1 + [H] | 475
oxiranyl: (4-methoxyphenyl)oxirane, COc1ccc(C2CO2)cc1 | COc1c[c]c(C2CO2)cc1 + [H] | 475
chloro: COc1ccc(Cl)cc1 | COc1c[c]c(Cl)cc1 + [H] | 478